Relaxed molecules, computed positions (Å). Atoms in the order of the SMILES, hydrogens last

## CO/C(COC(C)=O)=N/CC1CC1

Bonds of each atom but hydrogen, with their lengths:
C1: O2 1.427, H14 1.089, H15 1.084, H16 1.086
O2: C1 1.427, C3 1.343
C3: O2 1.343, C4 1.518, N9 1.265
C4: C3 1.518, O5 1.422, H17 1.087, H18 1.088
O5: C4 1.422, C6 1.349
C6: O5 1.349, C7 1.497, O8 1.203
C7: C6 1.497, H19 1.084, H20 1.087, H21 1.088
O8: C6 1.203
N9: C3 1.265, C10 1.454
C10: N9 1.454, C11 1.513, H22 1.095, H23 1.091
C11: C10 1.513, C12 1.500, C13 1.501, H24 1.083
C12: C11 1.500, C13 1.507, H25 1.079, H26 1.079
C13: C11 1.501, C12 1.507, H27 1.080, H28 1.079

Angles: C1–O2–C3 115°, O2–C3–C4 112°, O2–C3–N9 122°, C4–C3–N9 127°, C3–C4–O5 113°, C4–O5–C6 114°, O5–C6–C7 111°, O5–C6–O8 123°, C7–C6–O8 126°, C3–N9–C10 119°, N9–C10–C11 112°, C10–C11–C12 121°, C10–C11–C13 122°, C12–C11–C13 60°, C11–C12–C13 60°, C11–C13–C12 60°

C3=N9 E: O2 and C10 on opposite sides

28
CO/C(COC(C)=O)=N/CC1CC1
C 1.857 -1.919 -0.908
O 0.726 -1.171 -1.352
C -0.208 -0.941 -0.415
C -1.347 -0.096 -0.955
O -1.065 0.466 -2.230
C -0.139 1.447 -2.213
C 0.181 1.904 -3.602
O 0.352 1.869 -1.199
N -0.108 -1.419 0.752
C -1.153 -1.140 1.723
C -0.747 -0.065 2.707
C 0.678 0.072 3.154
C 0.056 1.129 2.279
H 2.354 -1.400 -0.090
H 2.509 -1.992 -1.771
H 1.552 -2.904 -0.566
H -2.227 -0.717 -1.103
H -1.573 0.691 -0.239
H 0.823 2.776 -3.556
H -0.735 2.128 -4.143
H 0.689 1.097 -4.126
H -2.105 -0.859 1.260
H -1.331 -2.066 2.271
H -1.501 0.119 3.463
H 0.862 0.310 4.190
H 1.399 -0.583 2.689
H 0.387 1.182 1.252
H -0.185 2.080 2.728

## COC(=O)[C@H]1CC(=O)NC1=O

Bonds of each atom but hydrogen, with their lengths:
C1: O2 1.435, H12 1.084, H13 1.086, H14 1.086
O2: C1 1.435, C3 1.332
C3: O2 1.332, O4 1.204, C5 1.512
O4: C3 1.204
C5: C3 1.512, C6 1.527, C10 1.535, H15 1.088
C6: C5 1.527, C7 1.514, H16 1.090, H17 1.086
C7: C6 1.514, O8 1.203, N9 1.389
O8: C7 1.203
N9: C7 1.389, C10 1.378, H18 1.007
C10: C5 1.535, N9 1.378, O11 1.202
O11: C10 1.202

Angles: C1–O2–C3 114°, O2–C3–O4 125°, O2–C3–C5 111°, O4–C3–C5 124°, C3–C5–C6 114°, C3–C5–C10 109°, C6–C5–C10 105°, C5–C6–C7 106°, C6–C7–O8 128°, C6–C7–N9 107°, O8–C7–N9 125°, C7–N9–C10 115°, C5–C10–N9 107°, C5–C10–O11 127°, N9–C10–O11 126°

18
COC(=O)[C@H]1CC(=O)NC1=O
C 2.950 1.223 0.489
O 1.978 0.469 -0.250
C 0.878 0.165 0.437
O 0.702 0.420 1.600
C -0.144 -0.518 -0.443
C -1.072 -1.467 0.311
C -2.477 -1.020 -0.031
O -3.515 -1.545 0.274
N -2.366 0.148 -0.774
C -1.074 0.551 -1.033
O -0.752 1.550 -1.619
H 3.768 1.394 -0.201
H 2.518 2.164 0.817
H 3.285 0.658 1.354
H 0.367 -0.990 -1.280
H -0.939 -1.365 1.388
H -0.945 -2.511 0.041
H -3.167 0.675 -1.081

## COC(=N)C[C@H]1CO1

Bonds of each atom but hydrogen, with their lengths:
C1: O2 1.427, H9 1.085, H10 1.087, H11 1.087
O2: C1 1.427, C3 1.346
C3: O2 1.346, N4 1.267, C5 1.508
N4: C3 1.267, H12 1.015
C5: C3 1.508, C6 1.498, H13 1.090, H14 1.091
C6: C5 1.498, C7 1.460, O8 1.433, H15 1.085
C7: C6 1.460, O8 1.430, H16 1.082, H17 1.082
O8: C6 1.433, C7 1.430

Angles: C1–O2–C3 115°, O2–C3–N4 121°, O2–C3–C5 110°, N4–C3–C5 128°, C3–C5–C6 113°, C5–C6–C7 122°, C5–C6–O8 116°, C7–C6–O8 59°, C6–C7–O8 59°, C6–O8–C7 61°

17
COC(=N)C[C@H]1CO1
C -2.469 -1.899 -0.195
O -1.307 -1.422 0.483
C -0.642 -0.437 -0.149
N -1.055 0.041 -1.247
C 0.593 -0.061 0.630
C 1.084 1.316 0.304
C 2.509 1.628 0.252
O 1.756 1.465 -0.953
H -2.865 -2.691 0.432
H -3.196 -1.099 -0.311
H -2.206 -2.277 -1.180
H -0.412 0.749 -1.587
H 0.367 -0.133 1.694
H 1.373 -0.792 0.413
H 0.397 2.127 0.523
H 3.227 0.842 0.448
H 2.844 2.638 0.446